# Calculated conformers of CC(C)C[C@@H](C)OC(=O)CCc1ccccc1 (gas phase, atoms numbered as in the SMILES, hydrogens last, ±0.4 kJ/mol)

{"conformer": "1", "shape": "C1-C2-C4-C5 -64°; C2-C4-C5-C6 179°; C4-C5-O7-C8 113°; C5-O7-C8-O9 2°; O7-C8-C10-C11 136°", "energy_above_the_lowest_kj_per_mol": 0.00}
{"conformer": "2", "shape": "C1-C2-C4-C5 -67°; C2-C4-C5-C6 175°; C4-C5-O7-C8 147°; C5-O7-C8-O9 0°; O7-C8-C10-C11 120°", "energy_above_the_lowest_kj_per_mol": 0.95}
{"conformer": "3", "shape": "C1-C2-C4-C5 -58°; C2-C4-C5-C6 -178°; C4-C5-O7-C8 151°; C5-O7-C8-O9 1°; O7-C8-C10-C11 133°", "energy_above_the_lowest_kj_per_mol": 2.91}
{"conformer": "4", "shape": "C1-C2-C4-C5 180°; C2-C4-C5-C6 -177°; C4-C5-O7-C8 153°; C5-O7-C8-O9 1°; O7-C8-C10-C11 135°", "energy_above_the_lowest_kj_per_mol": 3.34}
{"conformer": "5", "shape": "C1-C2-C4-C5 -62°; C2-C4-C5-C6 177°; C4-C5-O7-C8 114°; C5-O7-C8-O9 -1°; O7-C8-C10-C11 41°", "energy_above_the_lowest_kj_per_mol": 5.10}